Reaction energies (calculated, gas phase, 298.15 K, ±3 kJ/mol)

| reaction | type | reaction enthalpy (kJ/mol) |
| --- | --- | --- |
| O=C(O)CNC[N+](=O)[O-] + methylamine, CN = CNC(=O)CNC[N+](=O)[O-] + water, O | condensation of the acid with methylamine | -32.1 |
| O=C(O)CNC[N+](=O)[O-] + chlorine, ClCl = O=C(O)C(Cl)NC[N+](=O)[O-] + hydrogen chloride, Cl | chlorination of a saturated carbon | -113.9 |
| O=C(O)CNC[N+](=O)[O-] + methanol, CO = COC(=O)CNC[N+](=O)[O-] + water, O | esterification with methanol | -21.9 |
| O=C(O)CNC[N+](=O)[O-] + chlorine, ClCl = O=C(O)CNC(Cl)[N+](=O)[O-] + hydrogen chloride, Cl | chlorination of a saturated carbon | -105.0 |
| O=C(O)CNC[N+](=O)[O-] = CNC[N+](=O)[O-] + carbon dioxide, O=C=O | loss of carbon dioxide | -29.8 |
| O=C(O)CNC[N+](=O)[O-] + methane, C = CCNC[N+](=O)[O-] + formic acid, O=CO | exchange of groups with methane | 31.1 |
| O=C(O)CNC[N+](=O)[O-] + 3 hydrogen, [H][H] = NCNCC(=O)O + 2 water, O | reduction of the nitro group with hydrogen | -431.5 |
| O=C(O)CNC[N+](=O)[O-] + methane, C = acetic acid, CC(=O)O + CNC[N+](=O)[O-] | exchange of groups with methane | 8.2 |
| N#Cc1cc2cccc(C(=O)O)c2[nH]1 + methane, C = Cc1cccc2cc(C#N)[nH]c12 + formic acid, O=CO | exchange of groups with methane | 54.2 |
| N#Cc1cc2cccc(C(=O)O)c2[nH]1 = N#Cc1cc2ccccc2[nH]1 + carbon dioxide, O=C=O | loss of carbon dioxide | 0.1 |
| N#Cc1cc2cccc(C(=O)O)c2[nH]1 + nitric acid, O[N+](=O)[O-] = N#Cc1cc2ccc([N+](=O)[O-])c(C(=O)O)c2[nH]1 + water, O | nitration of the aromatic ring with nitric acid | -87.6 |
| N#Cc1cc2cccc(C(=O)O)c2[nH]1 + methane, C = hydrogen cyanide, C#N + Cc1cc2cccc(C(=O)O)c2[nH]1 | exchange of groups with methane | 23.2 |
| N#Cc1cc2cccc(C(=O)O)c2[nH]1 + nitric acid, O[N+](=O)[O-] = N#Cc1cc2c([N+](=O)[O-])ccc(C(=O)O)c2[nH]1 + water, O | nitration of the aromatic ring with nitric acid | -117.0 |
| N#Cc1cc2cccc(C(=O)O)c2[nH]1 + methanol, CO = COC(=O)c1cccc2cc(C#N)[nH]c12 + water, O | esterification with methanol | -21.6 |
| N#Cc1cc2cccc(C(=O)O)c2[nH]1 + methylamine, CN = CNC(=O)c1cccc2cc(C#N)[nH]c12 + water, O | condensation of the acid with methylamine | -28.0 |
| c1nc(C2CC2)ncc1C1CC1 + hydrogen, [H][H] = CCCc1ncc(C2CC2)cn1 | opening of the three-membered ring with hydrogen | -144.9 |
| c1nc(C2CC2)ncc1C1CC1 + hydrogen, [H][H] = CCCc1cnc(C2CC2)nc1 | opening of the three-membered ring with hydrogen | -153.0 |
| c1nc(C2CC2)ncc1C1CC1 + chlorine, ClCl = ClC1(c2ncc(C3CC3)cn2)CC1 + hydrogen chloride, Cl | chlorination of a saturated carbon | -102.0 |
| c1nc(C2CC2)ncc1C1CC1 + nitric acid, O[N+](=O)[O-] = O=[N+]([O-])c1nc(C2CC2)ncc1C1CC1 + water, O | nitration of the aromatic ring with nitric acid | -115.5 |
| c1nc(C2CC2)ncc1C1CC1 + chlorine, ClCl = Clc1nc(C2CC2)ncc1C1CC1 + hydrogen chloride, Cl | chlorination of the aromatic ring | -134.1 |
| c1nc(C2CC2)ncc1C1CC1 + chlorine, ClCl = ClC1CC1c1ncc(C2CC2)cn1 + hydrogen chloride, Cl | chlorination of a saturated carbon | -117.5 |